**Reaction thermochemistry, calculated (gas phase, 298.15 K, ±1.8 to 5 kJ/mol)**

reaction	type	ΔH (kJ/mol)
NCC1C=C(O)C1 + hydrogen bromide, Br -> NCC1CC(O)C1Br	addition of hydrogen bromide to the C=C bond	-75
NCC1C=C(O)C1 + hydrogen chloride, Cl -> NCC1CC(O)(Cl)C1	addition of hydrogen chloride to the C=C bond	-78
NCC1C=CC1 + hydrogen chloride, Cl -> NCC1CCC1Cl	addition of hydrogen chloride to the C=C bond	-89
NCC1C=CC1 + water, O -> NCC1CC(O)C1	addition of water to the C=C bond	-68
O=C(O)C1=CC(c2ccc(C(F)(F)F)cc2)C1 + methylamine, CN -> CNC(=O)C1=CC(c2ccc(C(F)(F)F)cc2)C1 + water, O	condensation of the acid with methylamine	-29
O=C(O)C1=CC(c2ccc(C(F)(F)F)cc2)C1 + methane, C -> CC1=CC(c2ccc(C(F)(F)F)cc2)C1 + formic acid, O=CO	exchange of groups with methane	30
O=C(O)CC1C=C(C(F)(F)F)C1 + water, O -> O=C(O)CC1CC(O)(C(F)(F)F)C1	addition of water to the C=C bond	-78
O=C(O)CC1C=C(C(F)(F)F)C1 -> CC1C=C(C(F)(F)F)C1 + carbon dioxide, O=C=O	loss of carbon dioxide	-28
O=CC1=CC(S)C1 + water, O -> OC(O)C1=CC(S)C1	hydration of the carbonyl group	-20
O=CC1=CC(S)C1 + hydrogen, [H][H] -> O=CC1CC(S)C1	hydrogenation of the C=C bond	-128
O=CC1C=C(CCl)C1 + water, O -> O=CC1C=C(CO)C1 + hydrogen chloride, Cl	exchange of chlorine for hydroxyl	28
O=CC1C=C(CCl)C1 + hydrogen bromide, Br -> O=CC1CC(CCl)C1Br	addition of hydrogen bromide to the C=C bond	-88
O=CC1C=CC1 + hydrogen, [H][H] -> formylcyclobutane, O=CC1CCC1	hydrogenation of the C=C bond	-136
O=CC1C=CC1 + bromine, BrBr -> O=CC1CC(Br)C1Br	addition of bromine to the C=C bond	-140
O=[N+]([O-])C1=CCC1 + hydrogen bromide, Br -> O=[N+]([O-])C1CCC1Br	addition of hydrogen bromide to the C=C bond	-92
O=[N+]([O-])C1=CCC1 + hydrogen chloride, Cl -> O=[N+]([O-])C1CCC1Cl	addition of hydrogen chloride to the C=C bond	-85
O=[N+]([O-])C1C=CC1 + hydrogen, [H][H] -> nitrocyclobutane, O=[N+]([O-])C1CCC1	hydrogenation of the C=C bond	-144
O=[N+]([O-])C1C=CC1 + 3 hydrogen, [H][H] -> NC1C=CC1 + 2 water, O	reduction of the nitro group with hydrogen	-437
O=[N+]([O-])c1ccc(C2=CC(OC(F)(F)F)C2)cc1 + nitric acid, O[N+](=O)[O-] -> O=[N+]([O-])c1ccc(C2=CC(OC(F)(F)F)C2)cc1[N+](=O)[O-] + water, O	nitration of the aromatic ring with nitric acid	-77
O=[N+]([O-])c1ccc(C2=CC(OC(F)(F)F)C2)cc1 + water, O -> O=[N+]([O-])c1ccc(C2CC(OC(F)(F)F)C2O)cc1	addition of water to the C=C bond	-54
O=[N+]([O-])c1ccc(C2C=CC2)cc1 + water, O -> O=[N+]([O-])c1ccc(C2CC(O)C2)cc1	addition of water to the C=C bond	-63
O=[N+]([O-])c1ccc(C2C=CC2)cc1 + hydrogen, [H][H] -> (4-nitrophenyl)cyclobutane, O=[N+]([O-])c1ccc(C2CCC2)cc1	hydrogenation of the C=C bond	-136
OB(O)C1=CC(c2ccccc2)C1 + nitric acid, O[N+](=O)[O-] -> O=[N+]([O-])c1ccccc1C1C=C(B(O)O)C1 + water, O	nitration of the aromatic ring with nitric acid	-120
OB(O)C1=CC(c2ccccc2)C1 + chlorine, ClCl -> OB(O)C1=CC(Cl)(c2ccccc2)C1 + hydrogen chloride, Cl	chlorination of a saturated carbon	-127